One bond to hydrogen stretched or pressed, computed positions (Å) and forces (kcal/mol/Å, ±0.2). Atoms in the order of the SMILES, hydrogens last

| molecule | bond | relaxed length (Å) | length (Å) | force on H, away from its neighbour (kcal/mol/Å) | energy above the relaxed shape (kcal/mol) |
| --- | --- | --- | --- | --- | --- |
| C#CCC(=S)OCCO | O9–H17 | 0.961 | 1.153 | -118.4 | 14.2 |
| CC(C)[C@@H]1COCO1 | C3–H13 | 1.091 | 1.004 | 84.4 | 3.3 |
| CN(C)/C=C\C=N\OC(F)(F)F | C3–H18 | 1.088 | 1.196 | -61.9 | 3.7 |

C#CCC(=S)OCCO

17
positions, forces
C 1.202 2.253 -1.736 -0.3 -0.1 0.0
C 1.659 1.466 -0.946 -0.4 0.2 -0.2
C 2.210 0.497 -0.002 -0.3 0.1 0.6
C 1.295 -0.691 0.210 -0.6 0.2 0.0
S 1.789 -2.238 0.180 0.2 -0.4 0.0
O 0.061 -0.268 0.451 1.2 0.1 0.4
C -0.990 -1.233 0.611 -1.0 -0.2 0.3
C -2.261 -0.424 0.665 6.0 4.1 -0.2
O -2.470 0.294 -0.533 88.8 67.6 -21.0
H 0.813 2.950 -2.437 0.1 -0.1 0.1
H 3.174 0.132 -0.343 0.3 -0.1 -0.1
H 2.356 0.977 0.969 0.0 0.0 -0.2
H -0.979 -1.906 -0.245 0.1 -0.1 -0.1
H -0.820 -1.806 1.522 0.3 0.0 0.2
H -2.234 0.247 1.529 0.0 -0.6 0.3
H -3.107 -1.098 0.781 -1.4 -0.6 -1.0
H -1.542 0.957 -0.705 -93.1 -70.2 21.1

CC(C)[C@@H]1COCO1

20
positions, forces
C 0.254 0.186 2.134 0.6 0.1 0.3
C 0.306 -0.557 0.807 -0.4 0.9 1.8
C -0.521 -1.837 0.862 -5.7 41.8 66.9
C -0.187 0.326 -0.319 0.0 0.0 -0.1
C -0.058 -0.264 -1.728 -0.4 -0.1 0.2
O 0.322 0.839 -2.547 0.2 0.1 0.1
C 0.361 1.970 -1.704 0.0 -0.3 0.2
O 0.611 1.502 -0.411 0.2 0.1 -0.2
H -0.776 0.458 2.375 -0.1 0.0 0.0
H 0.631 -0.442 2.941 -0.2 0.1 -0.5
H 0.846 1.097 2.097 -0.1 0.1 0.0
H 1.345 -0.810 0.580 0.1 -0.1 0.0
H -0.456 -2.364 0.010 5.8 -44.0 -71.8
H -1.573 -1.605 1.036 0.0 0.7 1.6
H -0.183 -2.473 1.677 -0.1 0.5 1.6
H -1.229 0.619 -0.129 -0.1 0.0 -0.1
H -0.993 -0.693 -2.088 0.2 0.0 0.2
H 0.728 -1.019 -1.772 0.1 0.0 0.0
H 1.170 2.627 -2.011 0.1 -0.1 -0.1
H -0.604 2.492 -1.737 -0.3 0.2 -0.1

CN(C)/C=C\C=N\OC(F)(F)F

21
positions, forces
C -2.095 0.028 0.252 -0.6 -0.2 -0.5
N -1.531 1.051 1.098 1.0 2.8 2.2
C -2.398 2.174 1.390 23.7 31.0 38.7
C -0.187 1.247 1.189 1.6 -0.1 0.0
C 0.871 0.590 0.645 -0.3 0.6 0.6
C 0.904 -0.463 -0.334 -0.8 -0.3 -0.5
N 2.045 -0.956 -0.659 0.8 0.0 0.0
O 1.828 -1.949 -1.665 -0.7 0.2 0.1
C 3.022 -2.482 -2.016 0.4 -0.2 -0.1
F 2.769 -3.383 -2.953 0.1 0.0 0.1
F 3.863 -1.581 -2.510 -0.1 -0.1 0.0
F 3.632 -3.086 -1.002 0.1 0.0 0.0
H -3.157 -0.055 0.469 -0.3 -0.1 0.1
H -1.627 -0.930 0.466 0.1 0.0 0.2
H -1.979 0.252 -0.814 0.1 0.1 0.0
H -3.350 1.809 1.771 0.5 1.0 1.5
H -2.590 2.788 0.504 1.2 1.4 1.4
H -1.893 2.863 2.227 -26.4 -35.4 -43.4
H 0.061 2.063 1.857 -0.3 -0.6 -0.2
H 1.843 0.917 0.987 -0.1 -0.1 -0.1
H 0.014 -0.836 -0.824 0.3 0.0 0.0